# Reaction energies (computed, isolated molecules, 298.15 K, ±3 kJ/mol)

| reaction | type | heat of reaction (kJ/mol) | Gibbs energy of reaction (kJ/mol) |
| --- | --- | --- | --- |
| COC(=O)PC + O (water) = CO (methanol) + CPC(=O)O | hydrolysis of the C(=O)-O bond | 21.3 | 16.8 |
| COC(=O)PC + ClCl (chlorine) = CPC(=O)OCCl + Cl (hydrogen chloride) | chlorination of a saturated carbon | -114.0 | -111.0 |
| COC(=O)PC + ClCl (chlorine) = COC(=O)PCCl + Cl (hydrogen chloride) | chlorination of a saturated carbon | -105.2 | -101.5 |
| COC(=O)PCC1CCC1 + [H][H] (hydrogen) = CCC(C)CPC(=O)OC | opening of the four-membered ring with hydrogen | -141.6 | -111.0 |
| COC(=O)PCC1CCC1 + O (water) = CO (methanol) + O=C(O)PCC1CCC1 | hydrolysis of the C(=O)-O bond | 24.9 | 19.8 |
| COC(=O)PCC1CCC1 + ClCl (chlorine) = COC(=O)PCC1(Cl)CCC1 + Cl (hydrogen chloride) | chlorination of a saturated carbon | -136.8 | -133.1 |
| COC(=O)PCC1CCC1 + [H][H] (hydrogen) = CCCCCPC(=O)OC | opening of the four-membered ring with hydrogen | -137.9 | -108.2 |
| COC(=O)PCC1CCC1 + C (methane) = CC1CCC1 (methylcyclobutane) + COC(=O)PC | exchange of groups with methane | 13.4 | 2.1 |
| COC(=O)PCC1CCC1 + ClCl (chlorine) = O=C(OCCl)PCC1CCC1 + Cl (hydrogen chloride) | chlorination of a saturated carbon | -112.6 | -110.3 |
| COC(=O)PCc1ccc(C)cc1 + ClCl (chlorine) = COC(=O)PC(Cl)c1ccc(C)cc1 + Cl (hydrogen chloride) | chlorination of a saturated carbon | -108.7 | -106.6 |
| COC(=O)PCc1ccc(C)cc1 + ClCl (chlorine) = Cc1ccc(CPC(=O)OCCl)cc1 + Cl (hydrogen chloride) | chlorination of a saturated carbon | -117.9 | -113.6 |
| COC(=O)PCc1ccc(C)cc1 + ClCl (chlorine) = COC(=O)PCc1ccc(C)c(Cl)c1 + Cl (hydrogen chloride) | chlorination of the aromatic ring | -127.6 | -121.8 |
| COC(=O)PCc1ccc(C)cc1 + O[N+](=O)[O-] (nitric acid) = COC(=O)PCc1ccc(C)c([N+](=O)[O-])c1 + O (water) | nitration of the aromatic ring with nitric acid | -121.9 | -111.4 |
| COC(=O)PCc1ccc(C)cc1 + O[N+](=O)[O-] (nitric acid) = COC(=O)PCc1ccc(C)cc1[N+](=O)[O-] + O (water) | nitration of the aromatic ring with nitric acid | -121.7 | -113.8 |
| COC(=O)PCc1ccc(C)cc1 + C (methane) = COC(=O)PC + Cc1ccc(C)cc1 | exchange of groups with methane | 14.3 | -0.1 |
| COC(=O)PCc1ccc(C)cc1 + O (water) = CO (methanol) + Cc1ccc(CPC(=O)O)cc1 | hydrolysis of the C(=O)-O bond | 22.1 | 16.4 |
| COC(=O)PCc1ccc(C)cc1 + ClCl (chlorine) = COC(=O)PCc1ccc(C)cc1Cl + Cl (hydrogen chloride) | chlorination of the aromatic ring | -128.8 | -125.2 |
| COCCPCc1ccccc1 + O[N+](=O)[O-] (nitric acid) = COCCPCc1cccc([N+](=O)[O-])c1 + O (water) | nitration of the aromatic ring with nitric acid | -129.9 | -122.4 |
| COCCPCc1ccccc1 + ClCl (chlorine) = ClCOCCPCc1ccccc1 + Cl (hydrogen chloride) | chlorination of a saturated carbon | -136.8 | -131.8 |
| COCCPCc1ccccc1 + ClCl (chlorine) = COCCPCc1ccccc1Cl + Cl (hydrogen chloride) | chlorination of the aromatic ring | -126.2 | -123.2 |
| COCCPCc1ccccc1 + ClCl (chlorine) = COCCPCc1cccc(Cl)c1 + Cl (hydrogen chloride) | chlorination of the aromatic ring | -123.2 | -119.7 |
| COCCPCc1ccccc1 + ClCl (chlorine) = COCC(Cl)PCc1ccccc1 + Cl (hydrogen chloride) | chlorination of a saturated carbon | -123.2 | -118.7 |
| COCCPCc1ccccc1 + C (methane) = CCPCc1ccccc1 + COC (dimethyl ether) | exchange of groups with methane | 23.2 | 16.3 |
| COCCPCc1ccccc1 + O[N+](=O)[O-] (nitric acid) = COCCPCc1ccc([N+](=O)[O-])cc1 + O (water) | nitration of the aromatic ring with nitric acid | -138.7 | -130.9 |
| COCCPCc1ccccc1 + C (methane) = COCCPC + Cc1ccccc1 (toluene) | exchange of groups with methane | 12.0 | -2.1 |
| COCPCC1CO1 + C (methane) = CC1CO1 (methyloxirane) + COCPC | exchange of groups with methane | 9.8 | -0.3 |
| COCPCC1CO1 + ClCl (chlorine) = COCPCC1OC1Cl + Cl (hydrogen chloride) | chlorination of a saturated carbon | -132.5 | -128.3 |
| COCPCC1CO1 + ClCl (chlorine) = COCPCC1(Cl)CO1 + Cl (hydrogen chloride) | chlorination of a saturated carbon | -129.7 | -126.2 |
| COCPCC1CO1 + O (water) = COCPCC(O)CO | opening of the epoxide with water | -101.2 | -54.1 |
| COCPCCl + ClCl (chlorine) = COC(Cl)PCCl + Cl (hydrogen chloride) | chlorination of a saturated carbon | -135.8 | -133.2 |
| COCPCCl + O (water) = COCPCO + Cl (hydrogen chloride) | exchange of chlorine for hydroxyl | 22.3 | 27.0 |
| COCPCCl + ClCl (chlorine) = ClCOCPCCl + Cl (hydrogen chloride) | chlorination of a saturated carbon | -134.0 | -130.5 |